**Effects of one substituent, calculated (gas phase, 298.15 K, machine-learned potential, ±2 kJ/mol)**

**Bond dissociation enthalpy**

substituent: molecule, product, bond dissociation enthalpy (kJ/mol)
phenyl: CS(=O)CCCc1ccccc1, CS(=O)[CH]CCc1ccccc1 + [H], 407.5
cyclopropyl: CS(=O)CCCC1CC1, CS(=O)[CH]CCC1CC1 + [H], 410.1
4-methoxyphenyl: COc1ccc(CCCS(C)=O)cc1, COc1ccc(CC[CH]S(C)=O)cc1 + [H], 412.6
4-aminophenyl: CS(=O)CCCc1ccc(N)cc1, CS(=O)[CH]CCc1ccc(N)cc1 + [H], 413.0
hydroxy: CS(=O)CCCO, CS(=O)[CH]CCO + [H], 413.5

**Deprotonation enthalpy**

substituent: molecule, product, deprotonation enthalpy (kJ/mol)
formyl: CC(C)CNC(=O)NCC=O, CC(C)CNC(=O)N[CH-]C=O, 1478.6
cyano: CC(C)CNC(=O)NCC#N, CC(C)CNC(=O)N[CH-]C#N, 1482.2
acetyl: CC(=O)CNC(=O)NCC(C)C, CC(=O)[CH-]NC(=O)NCC(C)C, 1489.6
methoxycarbonyl: COC(=O)CNC(=O)NCC(C)C, COC(=O)[CH-]NC(=O)NCC(C)C, 1521.7
carbamoyl: CC(C)CNC(=O)NCC(N)=O, CC(C)CNC(=O)N[CH-]C(N)=O, 1539.6

**Hydration of the carbonyl group with O**

substituent: molecule, product, reaction enthalpy (kJ/mol)
methoxy: COC(CC=O)COC(C)=O, COC(COC(C)=O)CC(O)O, -35.2
phenoxy: CC(=O)OCC(CC=O)Oc1ccccc1, CC(=O)OCC(CC(O)O)Oc1ccccc1, -33.5
H: CC(=O)OCCCC=O, CC(=O)OCCCC(O)O, -29.8
acetamido: CC(=O)NC(CC=O)COC(C)=O, CC(=O)NC(COC(C)=O)CC(O)O, -28.4
dihydroxyboryl: CC(=O)OCC(CC=O)B(O)O, CC(=O)OCC(CC(O)O)B(O)O, -20.1